Calculated reaction thermochemistry (gas phase, 298.15 K, ±0.8 kcal/mol)

reaction: type | reaction enthalpy (kcal/mol)
NC(=O)CCC(F)CCc1ccccc1 + methane (C) = CCCc1ccccc1 + NC(=O)CCCF: exchange of groups with methane | 6.6